Calculated positions (Å), a relaxed molecule. Atoms in the order of the SMILES, hydrogens last

O[C@H](/C=C/c1ccccc1)[C@@H]1CO1

Bonds of each atom but hydrogen, with their lengths:
O1: C2 1.413, H14 0.964
C2: O1 1.413, C3 1.494, C11 1.514, H15 1.096
C3: C2 1.494, C4 1.337, H16 1.084
C4: C3 1.337, C5 1.467, H17 1.086
C5: C4 1.467, C6 1.399, C10 1.397
C6: C5 1.399, C7 1.387, H18 1.081
C7: C6 1.387, C8 1.392, H19 1.081
C8: C7 1.392, C9 1.389, H20 1.080
C9: C8 1.389, C10 1.390, H21 1.081
C10: C5 1.397, C9 1.390, H22 1.083
C11: C2 1.514, C12 1.459, O13 1.430, H23 1.084
C12: C11 1.459, O13 1.439, H24 1.081, H25 1.082
O13: C11 1.430, C12 1.439

Double bond: C3=C4
Aromatic bonds: C5:C6, C5:C10, C6:C7, C7:C8, C8:C9, C9:C10

atom  x (Å)   y (Å)   z (Å)
O1    -3.171  -0.982  -0.493
C2    -2.393  0.165   -0.217
C3    -0.959  -0.240  -0.115
C4    0.022   0.389   -0.771
C5    1.457   0.093   -0.696
C6    2.003   -0.784  0.248
C7    3.366   -1.039  0.269
C8    4.213   -0.425  -0.650
C9    3.684   0.453   -1.588
C10   2.318   0.709   -1.607
C11   -2.851  0.810   1.074
C12   -3.363  0.007   2.179
O13   -4.258  0.729   1.314
H14   -4.082  -0.743  -0.287
H15   -2.502  0.904   -1.019
H16   -0.758  -1.075  0.546
H17   -0.251  1.195   -1.446
H18   1.362   -1.259  0.977
H19   3.771   -1.718  1.006
H20   5.274   -0.625  -0.630
H21   4.333   0.938   -2.304
H22   1.909   1.393   -2.340
H23   -2.412  1.777   1.291
H24   -3.404  -1.068  2.070
H25   -3.308  0.395   3.188